## Calculated reaction thermochemistry (gas phase, 298.15 K, ±2 kJ/mol)

reaction	heat of reaction (kJ/mol)
CSCOCCN + ClCl ⇌ CSCOCC(N)Cl + Cl	-145
CSCOCCN + OO ⇌ CS(=O)COCCN + O	-206
CSCOCCN + C ⇌ CCOCSC + CN	20
CSCOCCN + C ⇌ CCN + COCSC	26
CSCOCCN + ClCl ⇌ CSC(Cl)OCCN + Cl	-128
CSCOCCO + OO ⇌ CS(=O)COCCO + O	-215
CSCOCCO + C ⇌ CCO + COCSC	27
CSCOCCO + ClCl ⇌ OCCOCSCCl + Cl	-115
CSCOCCO ⇌ C=COCSC + O	32
CSCOCCO + C ⇌ CCOCSC + CO	27
CSCOCCO ⇌ CSCOCC=O + [H][H]	86
CSCOCCO + ClCl ⇌ CSCOC(Cl)CO + Cl	-141
CSCOCF + ClCl ⇌ CSCOC(F)Cl + Cl	-125
CSCOCF + OO ⇌ CS(=O)COCF + O	-207
CSCOCF + ClCl ⇌ CSC(Cl)OCF + Cl	-119
CSCOCN(C)C + ClCl ⇌ CN(C)COCSCCl + Cl	-109
CSCOCN(C)C + ClCl ⇌ CSCOCN(C)CCl + Cl	-137
CSCOCN(C)C + OO ⇌ CN(C)COCS(C)=O + O	-206